One bond to hydrogen stretched or pressed, computed positions (Å) and forces (eV/Å, ±0.009). Atoms in the order of the SMILES, hydrogens last

| molecule | bond | relaxed length (Å) | length (Å) | force on H, away from its neighbour (eV/Å) | energy above the relaxed shape (eV) |
| --- | --- | --- | --- | --- | --- |
| CP(C)CS(N)(=O)=O | C3–H14 | 1.09 | 1.19 | -2.59 | 0.16 |
| C#C/C=C\[C@H](C=O)CF | C3–H11 | 1.08 | 0.95 | 6.64 | 0.38 |

# CP(C)CS(N)(=O)=O

18
positions, forces
C 1.61 -1.77 0.39 0.02 0.01 0.03
P 0.86 -0.11 0.62 0.02 -0.03 -0.10
C 1.84 0.84 -0.60 0.10 -1.18 -2.05
C -0.67 -0.43 -0.39 -0.01 0.01 -0.01
S -1.86 0.87 -0.25 -0.02 -0.01 -0.03
N -2.30 0.76 1.33 0.00 0.00 0.00
O -3.01 0.53 -1.02 0.02 0.00 0.02
O -1.17 2.10 -0.47 0.01 0.00 0.01
H 1.06 -2.51 0.96 0.00 0.00 0.01
H 1.65 -2.07 -0.66 0.00 0.01 -0.01
H 2.63 -1.74 0.78 -0.01 0.00 -0.01
H 1.37 1.82 -0.74 -0.02 -0.01 -0.10
H 2.84 0.99 -0.20 0.04 -0.04 -0.07
H 1.91 0.28 -1.65 -0.13 1.25 2.27
H -0.44 -0.50 -1.46 0.01 0.00 0.02
H -1.16 -1.34 -0.07 -0.01 -0.01 0.01
H -3.31 0.78 1.41 -0.01 0.00 0.00
H -1.85 1.45 1.91 0.00 0.00 0.00

# C#C/C=C\[C@H](C=O)CF

16
positions, forces
C -0.05 -2.28 -2.21 -0.02 -0.02 -0.01
C 0.56 -1.31 -1.83 -0.07 -0.02 0.06
C 1.27 -0.15 -1.39 -4.94 -1.94 3.61
C 0.95 0.52 -0.27 -0.10 -0.04 0.05
C -0.21 0.16 0.61 0.01 0.02 -0.01
C -1.50 0.79 0.06 0.01 0.00 0.00
O -2.37 1.24 0.76 -0.01 0.00 0.01
C 0.01 0.53 2.06 -0.01 0.02 0.02
F 0.38 1.87 2.14 0.00 -0.02 0.00
H -0.58 -3.14 -2.54 0.00 -0.01 -0.01
H 2.00 0.14 -1.92 5.12 2.03 -3.71
H 1.52 1.40 0.00 0.00 -0.02 -0.01
H -0.38 -0.92 0.54 0.00 -0.01 0.00
H -1.59 0.77 -1.04 0.00 0.00 -0.01
H 0.81 -0.06 2.49 0.00 0.00 0.00
H -0.91 0.41 2.63 0.01 0.00 0.00